## Computed bonds broken and formed (gas phase, 298.15 K, bond dissociation enthalpies in kJ/mol, ±2 kJ/mol)

COC(C)(O)[N+](=O)[O-] + hydrogen bromide, Br → bromomethane, CBr + CC(O)(O)[N+](=O)[O-]; broken C-O in COC(C)(O)[N+](=O)[O-] 372.9, Br-H in hydrogen bromide, Br 364.7; formed C-Br in bromomethane, CBr 293.5, O-H in CC(O)(O)[N+](=O)[O-] 464.5; ΔH 737.6 - 758.0 = -20.4 kJ/mol

COC(O)(C#N)CO + ammonia, N → N#CC(N)(O)CO + methanol, CO; broken C-O in COC(O)(C#N)CO 342.2, N-H in ammonia, N 448.6; formed C-N in N#CC(N)(O)CO 338.8, O-H in methanol, CO 438.1; ΔH 790.8 - 776.9 = 13.9 kJ/mol

COC(O)(CCF)SC + chloromethane, CCl → CCC(O)(OC)SC + FCCl; broken C-C in COC(O)(CCF)SC 390.2, C-Cl in chloromethane, CCl 349.7; formed C-C in CCC(O)(OC)SC 375.8, C-Cl in FCCl 355.1; ΔH 739.9 - 730.9 = 9.0 kJ/mol

COC(O)(CO)CS + hydrogen sulfide, S → SCS + COC(O)CO; broken C-C in COC(O)(CO)CS 353.6, S-H in hydrogen sulfide, S 380.5; formed C-S in SCS 282.0, C-H in COC(O)CO 410.0; ΔH 734.1 - 692.0 = 42.1 kJ/mol

COC(O)(CO)P(C)C + ammonia, N → hydroxylamine, NO + COC(C)(O)P(C)C; broken O-C in COC(O)(CO)P(C)C 392.7, N-H in ammonia, N 448.6; formed O-N in hydroxylamine, NO 265.9, C-H in COC(C)(O)P(C)C 419.4; ΔH 841.3 - 685.3 = 156.0 kJ/mol

COC(O)(S)CC1CC1 + water, O → COC(O)(O)CC1CC1 + hydrogen sulfide, S; broken C-S in COC(O)(S)CC1CC1 302.9, O-H in water, O 496.4; formed C-O in COC(O)(O)CC1CC1 437.6, S-H in hydrogen sulfide, S 380.5; ΔH 799.3 - 818.1 = -18.8 kJ/mol

COC(O)CC(F)(F)F + chlorine, ClCl → hydrogen chloride, Cl + COC(O)(Cl)CC(F)(F)F; broken H-C in COC(O)CC(F)(F)F 403.8, Cl-Cl in chlorine, ClCl 242.0; formed H-Cl in hydrogen chloride, Cl 431.1, C-Cl in COC(O)(Cl)CC(F)(F)F 345.0; ΔH 645.8 - 776.1 = -130.3 kJ/mol